**Geometry, computed (gas phase, Å, at the energy minimum)**

**C=C[C@@H](OC(=O)CCC)B(O)O, C7H13BO4**

25
C=C[C@@H](OC(=O)CCC)B(O)O C7H13BO4
H 1.9763 -2.8534 -1.9620
H 2.0184 0.9050 -1.5301
C -0.4487 0.8915 1.4182
B -1.7971 1.7536 1.3173
C 1.1029 0.5149 -1.9695
O -1.0919 0.0407 -1.1360
H -2.8781 3.0215 2.2927
H -0.5560 -2.0724 3.2231
H -1.2894 -1.1301 1.0969
C -0.3116 -1.0556 2.9522
H 2.0453 -0.7926 -3.3744
C 0.0215 0.4806 -0.9231
C 1.8219 -1.8698 -1.5220
H 0.2607 -0.4733 3.6621
C -0.7136 -0.5342 1.7936
O -2.0305 2.5782 2.3746
H -2.3942 1.0306 -0.3534
H 0.1738 1.3407 2.1893
O 0.4297 0.9703 0.2401
H 2.7669 -1.5414 -1.0887
H 0.7705 1.2049 -2.7462
H 0.3869 -1.2245 -2.9951
O -2.6919 1.6715 0.3099
H 1.1043 -1.9807 -0.7080
C 1.3240 -0.8759 -2.5615

Rotational constants (GHz): 1.468, 0.567, 0.469

**CC(=O)Nc1cccc(CCN)c1, C10H14N2O**

27
CC(=O)Nc1cccc(CCN)c1 C10H14N2O
H -1.7182 -0.0469 3.2518
C -2.9610 0.8245 1.7368
H -2.3549 1.0961 -0.1902
C 0.7234 -1.8120 -0.5002
H 2.9276 1.3514 -3.6137
C 2.6801 -0.1791 -2.1516
C -0.7561 -0.3128 1.3660
C -0.9550 -1.6896 1.2453
N 1.8551 0.2783 -1.1576
H -1.0785 1.4394 2.5469
O 2.7381 -1.3392 -2.5071
H -3.4999 -0.1154 1.5665
H -3.5296 1.4011 2.4666
H -0.3763 -3.4866 0.2370
H 3.7831 1.6934 -2.1053
C 0.9261 -0.4381 -0.3831
H -3.7245 1.8910 0.1674
N -2.8162 1.6367 0.5314
C 3.5045 0.9064 -2.8036
H 0.3416 1.3672 0.6307
H 1.2935 -2.3806 -1.2137
C 0.1850 0.2975 0.5468
C -1.5872 0.5026 2.3184
H -1.6803 -2.1837 1.8787
H 4.3974 0.4559 -3.2238
H 1.9027 1.2627 -0.9632
C -0.2206 -2.4202 0.3229

Rotational constants (GHz): 1.582, 0.403, 0.345